Proton affinities (computed, gas phase, 298.15 K, ±2 kJ/mol)

**CC(C)(C)c1ccc(O)[nH]1**

ion formed	atom	proton affinity (kJ/mol)
CC(C)(C)c1ccc([OH2+])[nH]1	O	740.1

**CC(C)(C)c1ccc(S)[nH]1**

ion formed	atom	proton affinity (kJ/mol)
CC(C)(C)c1ccc([SH2+])[nH]1	S	803.1